# Bond strengths (calculated, isolated molecules, 298.15 K, some bonds left out, from a machine-learned potential, ±0.5 kcal/mol)

## N#Cc1ccc(N(C(N)=O)C(=O)O)cc1

bond	radicals formed	bond dissociation enthalpy (kcal/mol)
C-C	[C]#N + NC(=O)N(C(=O)O)c1cc[c]cc1	132.5
C-N	N#Cc1cc[c]cc1 + NC(=O)[N]C(=O)O	109.5
C-N	N#Cc1ccc([N]C(=O)O)cc1 + N[C]=O	84.8
C-N	N#Cc1ccc(N([C]=O)C(=O)O)cc1 + amino radical ([NH2])	104.1
C-N	N#Cc1ccc([N]C(N)=O)cc1 + O=[C]O	86.9
C-O	N#Cc1ccc(N([C]=O)C(N)=O)cc1 + hydroxyl radical ([OH])	109.6
C-H	N#Cc1[c]cc(N(C(N)=O)C(=O)O)cc1 + hydrogen atom ([H])	115.1
C-H	N#Cc1c[c]c(N(C(N)=O)C(=O)O)cc1 + hydrogen atom ([H])	115.1
N-H	N#Cc1ccc(N(C([NH])=O)C(=O)O)cc1 + hydrogen atom ([H])	113.4
O-H	N#Cc1ccc(N(C(N)=O)C([O])=O)cc1 + hydrogen atom ([H])	111.4

## N#Cc1c[nH]c2ccccc12

bond	radicals formed	bond dissociation enthalpy (kcal/mol)
C-C	[C]#N + [c]1c[nH]c2ccccc12	143.0
C-H	N#Cc1[c][nH]c2ccccc12 + hydrogen atom ([H])	120.6
N-H	N#CC1=C[N]c2ccccc21 + hydrogen atom ([H])	93.1
C-H	N#Cc1c[nH]c2[c]cccc12 + hydrogen atom ([H])	113.9
C-H	N#Cc1c[nH]c2c[c]ccc12 + hydrogen atom ([H])	113.2
C-H	N#Cc1c[nH]c2cc[c]cc12 + hydrogen atom ([H])	113.4
C-H	N#Cc1c[nH]c2ccc[c]c12 + hydrogen atom ([H])	114.4

## C=CCC(=O)OOC

bond	radicals formed	bond dissociation enthalpy (kcal/mol)
C-C	vinyl radical ([CH]=C) + [CH2]C(=O)OOC	96.7
C-O	C=CC[C]=O + CO[O]	77.5
O-O	C=CCC([O])=O + methoxy radical (C[O])	36.9
C-O	C=CCC(=O)O[O] + methyl radical ([CH3])	74.6
C-H	[CH]=CCC(=O)OOC + hydrogen atom ([H])	111.4
C-H	C=[C]CC(=O)OOC + hydrogen atom ([H])	109.2
C-H	C=C[CH]C(=O)OOC + hydrogen atom ([H])	81.9

## O=C(O)c1ccc(S)cn1

bond	radicals formed	bond dissociation enthalpy (kcal/mol)
C-O	O=[C]c1ccc(S)cn1 + hydroxyl radical ([OH])	112.4
C-C	O=[C]O + Sc1cc[c]nc1	103.4
C-S	O=C(O)c1cc[c]cn1 + sulfanyl radical ([SH])	88.7
O-H	[O]C(=O)c1ccc(S)cn1 + hydrogen atom ([H])	112.5
C-H	O=C(O)c1[c]cc(S)cn1 + hydrogen atom ([H])	115.8
C-H	O=C(O)c1c[c]c(S)cn1 + hydrogen atom ([H])	113.0
S-H	O=C(O)c1ccc([S])cn1 + hydrogen atom ([H])	82.1
C-H	O=C(O)c1ccc(S)[c]n1 + hydrogen atom ([H])	108.9

## CNc1ccccc1S

bond	radicals formed	bond dissociation enthalpy (kcal/mol)
C-N	methyl radical ([CH3]) + [NH]c1ccccc1S	69.9
C-N	C[NH] + Sc1[c]cccc1	102.9
C-S	CNc1[c]cccc1 + sulfanyl radical ([SH])	90.1
C-H	[CH2]Nc1ccccc1S + hydrogen atom ([H])	91.7
N-H	C[N]c1ccccc1S + hydrogen atom ([H])	86.5
C-H	CNc1[c]cccc1S + hydrogen atom ([H])	112.5
C-H	CNc1c[c]ccc1S + hydrogen atom ([H])	112.4
C-H	CNc1cc[c]cc1S + hydrogen atom ([H])	113.7
C-H	CNc1ccc[c]c1S + hydrogen atom ([H])	113.0
S-H	CNc1ccccc1[S] + hydrogen atom ([H])	74.7